Reaction energies (computed, isolated molecules, 298.15 K, from a machine-learned potential, ±0.03 eV):

| reaction | heat of reaction (eV) | Gibbs energy of reaction (eV) | log10 K |
| --- | --- | --- | --- |
| C#CCOc1cc(Cl)cc(CC)c1 + hydrogen chloride (Cl) ⇌ C#CCOc1cccc(CC)c1 + chlorine (ClCl) | 1.284 | 1.259 | -21.3 |
| C#CCOc1cccc(C)c1 + ethane (CC) ⇌ C#CCOc1cccc(CC)c1 + methane (C) | -0.119 | -0.062 | 1.1 |
| C#CCOc1cccc(CCCl)c1 + hydrogen chloride (Cl) ⇌ C#CCOc1cccc(CC)c1 + chlorine (ClCl) | 1.260 | 1.235 | -20.9 |
| acetylene (C#C) + CCOc1cccc(CC)c1 ⇌ C#CCOc1cccc(CC)c1 + methane (C) | -0.112 | -0.102 | 1.7 |